Electron affinities of radicals, calculated (gas phase, 298.15 K, ±0.03 eV):

radical: anion, electron affinity (eV)
CC(=O)Oc1nc2ccc([NH])cc2[nH]1: CC(=O)Oc1nc2ccc([NH-])cc2[nH]1, 1.653
[CH2]C(=O)c1ccc2nc(CN)[nH]c2c1: [CH2-]C(=O)c1ccc2nc(CN)[nH]c2c1, 2.028
[CH2]C(=O)c1ccc2nc(C)[nH]c2c1: [CH2-]C(=O)c1ccc2nc(C)[nH]c2c1, 2.041
[CH2]C(=O)c1ccc2nc(C(C)C)[nH]c2c1: [CH2-]C(=O)c1ccc2nc(C(C)C)[nH]c2c1, 2.041
[CH2]C(=O)c1ccc2nc(C(N)=O)[nH]c2c1: [CH2-]C(=O)c1ccc2nc(C(N)=O)[nH]c2c1, 2.266
[CH2]C(=O)c1ccc2nc(C(C)=O)[nH]c2c1: [CH2-]C(=O)c1ccc2nc(C(C)=O)[nH]c2c1, 2.318
[CH2]S(=O)(=O)c1ccc2nc(OC(C)=O)[nH]c2c1: [CH2-]S(=O)(=O)c1ccc2nc(OC(C)=O)[nH]c2c1, 2.343
[CH2]C(=O)c1ccc2nc(C(=O)O)[nH]c2c1: [CH2-]C(=O)c1ccc2nc(C(=O)O)[nH]c2c1, 2.458
[CH2]C(=O)c1nc2ccc(C(C)=O)cc2[nH]1: [CH2-]C(=O)c1nc2ccc(C(C)=O)cc2[nH]1, 2.689
[CH2]C(=O)Oc1nc2ccc(N)cc2[nH]1: [CH2-]C(=O)Oc1nc2ccc(N)cc2[nH]1, 2.727
CC(=O)OC1=Nc2ccc(N)cc2[N]1: CC(=O)Oc1nc2ccc(N)cc2[n-]1, 3.021
[CH2]C(=O)Oc1nc2ccc(S(C)(=O)=O)cc2[nH]1: [CH2-]C(=O)Oc1nc2ccc(S(C)(=O)=O)cc2[nH]1, 3.165
CC(=O)c1ccc2c(c1)[N]C(C)=N2: CC(=O)c1ccc2nc(C)[n-]c2c1, 3.439
CC(=O)c1ccc2c(c1)[N]C(C(C)C)=N2: CC(=O)c1ccc2nc(C(C)C)[n-]c2c1, 3.475
CC(=O)c1ccc2c(c1)[N]C(CN)=N2: CC(=O)c1ccc2nc(CN)[n-]c2c1, 3.569
CC(=O)c1ccc2nc(C([NH])=O)[nH]c2c1: CC(=O)c1ccc2nc(C([NH-])=O)[nH]c2c1, 3.603
CC(=O)C1=Nc2ccc(C(C)=O)cc2[N]1: CC(=O)c1ccc2nc(C(C)=O)[n-]c2c1, 3.907
CC(=O)c1ccc2c(c1)[N]C(C(N)=O)=N2: CC(=O)c1ccc2nc(C(N)=O)[n-]c2c1, 3.924
CC(=O)OC1=Nc2ccc(S(C)(=O)=O)cc2[N]1: CC(=O)Oc1nc2ccc(S(C)(=O)=O)cc2[n-]1, 4.086
CC(=O)c1ccc2c(c1)[N]C(C(=O)O)=N2: CC(=O)c1ccc2nc(C(=O)O)[n-]c2c1, 4.240
CC(=O)c1ccc2nc(C([O])=O)[nH]c2c1: CC(=O)c1ccc2nc(C(=O)[O-])[nH]c2c1, 4.327